**Computed bond dissociation enthalpy by substituent (gas phase, 298.15 K, from a machine-learned potential, ±2 kJ/mol)**

substituent	molecule	product	bond dissociation enthalpy (kJ/mol)
4-methylphenyl	Cc1ccc(C#CCC(F)(F)F)cc1	[C]#Cc1ccc(C)cc1 + [CH2]C(F)(F)F	512
4-nitrophenyl	O=[N+]([O-])c1ccc(C#CCC(F)(F)F)cc1	[C]#Cc1ccc([N+](=O)[O-])cc1 + [CH2]C(F)(F)F	522
aminomethyl	NCC#CCC(F)(F)F	[C]#CCN + [CH2]C(F)(F)F	523
benzyl	FC(F)(F)CC#CCc1ccccc1	[CH2]C(F)(F)F + [C]#CCc1ccccc1	524
H	C#CCC(F)(F)F	[C]#C + [CH2]C(F)(F)F	525
hydroxymethyl	OCC#CCC(F)(F)F	[C]#CCO + [CH2]C(F)(F)F	526
allyl	C=CCC#CCC(F)(F)F	[C]#CCC=C + [CH2]C(F)(F)F	527
fluoromethyl	FCC#CCC(F)(F)F	[C]#CCF + [CH2]C(F)(F)F	527
nitro	O=[N+]([O-])C#CCC(F)(F)F	[C]#C[N+](=O)[O-] + [CH2]C(F)(F)F	532